Tautomers (computed, gas phase, 298.15 K, machine-learned potential, ±0.5 kcal/mol)

tautomer A: tautomer B, ΔH (A to B) (kcal/mol), ΔG (A to B) (kcal/mol)
C#CC1CC(C#N)CC=C1O: C#CC1CC(C#N)CCC1=O, -8.9, -9.0
C#CC1=C(O)CCC(C#N)C1: C#CC1CC(C#N)CCC1=O, -0.7, -0.7
C#CC1=C(O)CCC(C(=O)O)C1: C#CC1CC(C(=O)O)CCC1=O, -1.1, -1.1
C#CC1CC(=C(O)O)CC=C1O: C#CC1CC(C(=O)O)CCC1=O, -34.0, -33.4
C#CC1CC(=C(O)O)CCC1=O: C#CC1CC(C(=O)O)CCC1=O, -24.4, -24.1
C#CC1=C(O)CCC(=C(O)O)C1: C#CC1CC(C(=O)O)CCC1=O, -26.3, -25.7
C#CC1CC(C(C)(C)C)CC=C1O: C#CC1CC(C(C)(C)C)CCC1=O, -8.9, -9.1
C#CC1=C(O)CCC(C(C)(C)C)C1: C#CC1CC(C(C)(C)C)CCC1=O, -0.9, -1.1
C#CC1=C(O)CCC(C(C)C)C1: C#CC1CC(C(C)C)CCC1=O, -1.0, -1.0
C#CC1CC(C(C)C)CC=C1O: C#CC1CC(C(C)C)CCC1=O, -9.3, -9.4
C#CC1=C(O)CCC(C(F)(F)F)C1: C#CC1CC(C(F)(F)F)CCC1=O, -0.8, -0.8
C#CC1CC(C(F)(F)F)CC=C1O: C#CC1CC(C(F)(F)F)CCC1=O, -9.0, -9.0
C#CC1=C(O)CCC(C=C)C1: C#CC1CC(C=C)CCC1=O, -1.2, -1.3
C#CC1CC(C=C)CC=C1O: C#CC1CC(C=C)CCC1=O, -9.3, -9.4